Geometry (calculated, isolated molecules, Å, at the energy minimum):

20
C6H12N2
H 1.6365 -1.8081 -0.6084
N 1.0815 -1.0244 -0.9284
C 1.4588 0.4264 0.9306
H 1.3733 1.0327 -1.1500
H -0.2138 -0.5099 1.9813
H -0.4271 -2.0116 0.1500
N -0.9491 1.0843 0.8501
H -2.6848 -0.0600 0.6883
C -0.1827 -1.0018 -0.1762
C -2.0297 0.5205 0.0345
C 1.7756 0.2106 -0.5527
H 2.0951 -0.2196 1.5368
H -1.9916 -1.1454 -1.4133
C -1.3396 -0.3903 -0.9770
H -0.4950 1.8120 0.3088
H 2.8383 0.1353 -0.7728
H -0.9215 0.2035 -1.7920
C 0.0041 -0.0199 1.0323
H 1.5965 1.4524 1.2725
H -2.6249 1.3134 -0.4145

Structure: C1C[C@H]2NCC[C@H]2N1